# Conformers, calculated (isolated molecules, atoms numbered as in the SMILES, hydrogens last, from a machine-learned potential, ±0.1 kcal/mol)

## C[S@](=O)/C=C/C=C/C=C\c1ccncc1

{"conformer": "1", "shape": "C1-S2-C4-C5 118°; C4-C5-C6-C7 179°; C6-C7-C8-C9 -177°; C8-C9-C10-C11 -142°", "energy_above_the_lowest_kcal_per_mol": 0.00}
{"conformer": "2", "shape": "C1-S2-C4-C5 119°; C4-C5-C6-C7 179°; C6-C7-C8-C9 176°; C8-C9-C10-C11 -39°", "energy_above_the_lowest_kcal_per_mol": 0.00}
{"conformer": "3", "shape": "C1-S2-C4-C5 119°; C4-C5-C6-C7 176°; C6-C7-C8-C9 38°; C8-C9-C10-C11 -139°", "energy_above_the_lowest_kcal_per_mol": 3.52}
{"conformer": "4", "shape": "C1-S2-C4-C5 118°; C4-C5-C6-C7 -179°; C6-C7-C8-C9 -37°; C8-C9-C10-C11 139°", "energy_above_the_lowest_kcal_per_mol": 3.63}

## C[S@](=O)\C=C/C=C/C=C/c1ccncc1

{"conformer": "1", "shape": "C1-S2-C4-C5 122°; C4-C5-C6-C7 -179°; C6-C7-C8-C9 180°; C8-C9-C10-C11 177°", "energy_above_the_lowest_kcal_per_mol": 0.00}
{"conformer": "2", "shape": "C1-S2-C4-C5 -116°; C4-C5-C6-C7 177°; C6-C7-C8-C9 179°; C8-C9-C10-C11 175°", "energy_above_the_lowest_kcal_per_mol": 0.46}
{"conformer": "3", "shape": "C1-S2-C4-C5 -160°; C4-C5-C6-C7 -35°; C6-C7-C8-C9 -179°; C8-C9-C10-C11 9°", "energy_above_the_lowest_kcal_per_mol": 3.34}

## FC(F)/C=C/[C@H]1C[C@H]1c1ccc(Cl)cc1

{"conformer": "1", "shape": "F1-C2-C4-C5 -121°; C4-C5-C6-C7 147°; C7-C8-C9-C10 138°", "energy_above_the_lowest_kcal_per_mol": 0.00}
{"conformer": "2", "shape": "F1-C2-C4-C5 -6°; C4-C5-C6-C7 148°; C7-C8-C9-C10 -43°", "energy_above_the_lowest_kcal_per_mol": 0.95}
{"conformer": "3", "shape": "F1-C2-C4-C5 6°; C4-C5-C6-C7 148°; C7-C8-C9-C10 -36°", "energy_above_the_lowest_kcal_per_mol": 0.96}
{"conformer": "4", "shape": "F1-C2-C4-C5 -121°; C4-C5-C6-C7 12°; C7-C8-C9-C10 165°", "energy_above_the_lowest_kcal_per_mol": 1.51}
{"conformer": "5", "shape": "F1-C2-C4-C5 -123°; C4-C5-C6-C7 9°; C7-C8-C9-C10 -18°", "energy_above_the_lowest_kcal_per_mol": 1.55}

## FC(F)/C=C/[C@H]1C[C@@H]1c1ccc(Cl)cc1

{"conformer": "1", "shape": "F1-C2-C4-C5 -122°; C4-C5-C6-C7 148°; C7-C8-C9-C10 -135°", "energy_above_the_lowest_kcal_per_mol": 0.00}
{"conformer": "2", "shape": "F1-C2-C4-C5 5°; C4-C5-C6-C7 16°; C7-C8-C9-C10 148°", "energy_above_the_lowest_kcal_per_mol": 0.32}
{"conformer": "3", "shape": "F1-C2-C4-C5 122°; C4-C5-C6-C7 -86°; C7-C8-C9-C10 -141°", "energy_above_the_lowest_kcal_per_mol": 0.71}
{"conformer": "4", "shape": "F1-C2-C4-C5 -123°; C4-C5-C6-C7 16°; C7-C8-C9-C10 -113°", "energy_above_the_lowest_kcal_per_mol": 0.81}
{"conformer": "5", "shape": "F1-C2-C4-C5 -6°; C4-C5-C6-C7 -88°; C7-C8-C9-C10 -34°", "energy_above_the_lowest_kcal_per_mol": 0.84}

## C[Si](C)(C)[C@H](N)CCF

{"conformer": "1", "shape": "C1-Si2-C5-N6 -53°; Si2-C5-N6-H20 166°; Si2-C5-C7-C8 179°; C5-C7-C8-F9 57°", "energy_above_the_lowest_kcal_per_mol": 0.00}
{"conformer": "2", "shape": "C1-Si2-C5-N6 -73°; Si2-C5-N6-H20 174°; Si2-C5-C7-C8 67°; C5-C7-C8-F9 -69°", "energy_above_the_lowest_kcal_per_mol": 0.61}
{"conformer": "3", "shape": "C1-Si2-C5-N6 56°; Si2-C5-N6-H20 -70°; Si2-C5-C7-C8 -170°; C5-C7-C8-F9 -177°", "energy_above_the_lowest_kcal_per_mol": 0.92}
{"conformer": "4", "shape": "C1-Si2-C5-N6 -76°; Si2-C5-N6-H20 76°; Si2-C5-C7-C8 70°; C5-C7-C8-F9 -68°", "energy_above_the_lowest_kcal_per_mol": 1.45}
{"conformer": "5", "shape": "C1-Si2-C5-N6 -41°; Si2-C5-N6-H20 52°; Si2-C5-C7-C8 -60°; C5-C7-C8-F9 78°", "energy_above_the_lowest_kcal_per_mol": 2.18}

## COC[C@H](N)CCC#N

{"conformer": "1", "shape": "C1-O2-C3-C4 -178°; O2-C3-C4-N5 60°; C3-C4-N5-H16 -45°; C3-C4-C6-C7 -173°; C4-C6-C7-C8 64°", "energy_above_the_lowest_kcal_per_mol": 0.00}
{"conformer": "2", "shape": "C1-O2-C3-C4 180°; O2-C3-C4-N5 -57°; C3-C4-N5-H16 -56°; C3-C4-C6-C7 -172°; C4-C6-C7-C8 67°", "energy_above_the_lowest_kcal_per_mol": 0.62}
{"conformer": "3", "shape": "C1-O2-C3-C4 179°; O2-C3-C4-N5 -58°; C3-C4-N5-H16 56°; C3-C4-C6-C7 -174°; C4-C6-C7-C8 -178°", "energy_above_the_lowest_kcal_per_mol": 0.72}
{"conformer": "4", "shape": "C1-O2-C3-C4 -178°; O2-C3-C4-N5 60°; C3-C4-N5-H16 67°; C3-C4-C6-C7 -173°; C4-C6-C7-C8 -179°", "energy_above_the_lowest_kcal_per_mol": 0.85}
{"conformer": "5", "shape": "C1-O2-C3-C4 177°; O2-C3-C4-N5 -65°; C3-C4-N5-H16 166°; C3-C4-C6-C7 61°; C4-C6-C7-C8 -82°", "energy_above_the_lowest_kcal_per_mol": 1.06}